Computed conformers (isolated molecules, atoms numbered as in the SMILES, hydrogens last, machine-learned potential, ±0.1 kcal/mol)

COC(CC1CC1)(OC)[S@@](C)=O

| conformer | shape | energy above the lowest (kcal/mol) |
| --- | --- | --- |
| 1 | C1-O2-C3-C4 42°; O2-C3-C4-C5 172°; C3-C4-C5-C6 91°; O2-C3-O8-C9 -64°; O2-C3-S10-C11 -42° | 0.00 |
| 2 | C1-O2-C3-C4 39°; O2-C3-C4-C5 171°; C3-C4-C5-C6 -165°; O2-C3-O8-C9 -55°; O2-C3-S10-C11 -47° | 1.99 |
| 3 | C1-O2-C3-C4 -59°; O2-C3-C4-C5 -170°; C3-C4-C5-C6 -155°; O2-C3-O8-C9 58°; O2-C3-S10-C11 73° | 2.04 |
| 4 | C1-O2-C3-C4 61°; O2-C3-C4-C5 50°; C3-C4-C5-C6 156°; O2-C3-O8-C9 42°; O2-C3-S10-C11 -158° | 2.99 |
| 5 | C1-O2-C3-C4 -170°; O2-C3-C4-C5 178°; C3-C4-C5-C6 95°; O2-C3-O8-C9 -59°; O2-C3-S10-C11 -152° | 3.02 |

C#C[C@@H](CCC(F)F)[Si](C)(C)c1n[nH]c(C)c1N

| conformer | shape | energy above the lowest (kcal/mol) |
| --- | --- | --- |
| 1 | C2-C3-C4-C5 63°; C3-C4-C5-C6 -171°; C4-C5-C6-F7 180°; C2-C3-Si9-C10 -178°; C3-Si9-C12-N13 -107° | 0.00 |
| 2 | C2-C3-C4-C5 -60°; C3-C4-C5-C6 180°; C4-C5-C6-F7 -59°; C2-C3-Si9-C10 -60°; C3-Si9-C12-N13 103° | 0.52 |
| 3 | C2-C3-C4-C5 -61°; C3-C4-C5-C6 180°; C4-C5-C6-F7 59°; C2-C3-Si9-C10 -179°; C3-Si9-C12-N13 -176° | 0.81 |
| 4 | C2-C3-C4-C5 -64°; C3-C4-C5-C6 176°; C4-C5-C6-F7 180°; C2-C3-Si9-C10 49°; C3-Si9-C12-N13 -5° | 1.16 |
| 5 | C2-C3-C4-C5 -76°; C3-C4-C5-C6 71°; C4-C5-C6-F7 62°; C2-C3-Si9-C10 54°; C3-Si9-C12-N13 114° | 1.71 |

CN(C)[C@@H]1CCCC[C@H]1O

| conformer | shape | energy above the lowest (kcal/mol) |
| --- | --- | --- |
| 1 | C1-N2-C4-C5 -76°; C8-C9-O10-H27 156°; N2 on C4 equatorial; O10 on C9 equatorial; hydrogen bond O10-H···N2 2.15 Å | 0.00 |
| 2 | C1-N2-C4-C5 -151°; C8-C9-O10-H27 -54°; N2 on C4 equatorial; O10 on C9 equatorial | 4.31 |
| 3 | C1-N2-C4-C5 -73°; C8-C9-O10-H27 -50°; N2 on C4 equatorial; O10 on C9 equatorial | 6.19 |
| 4 | C1-N2-C4-C5 -78°; C8-C9-O10-H27 53°; N2 on C4 equatorial; O10 on C9 equatorial | 7.08 |

O=CO[C@@H]1CCCCN1

| conformer | shape | energy above the lowest (kcal/mol) |
| --- | --- | --- |
| 1 | O1-C2-O3-C4 0°; C2-O3-C4-C5 -170°; O3 on C4 axial | 0.00 |
| 2 | O1-C2-O3-C4 1°; C2-O3-C4-C5 -82°; O3 on C4 axial | 1.48 |
| 3 | O1-C2-O3-C4 -2°; C2-O3-C4-C5 -169°; O3 on C4 equatorial | 2.99 |
| 4 | O1-C2-O3-C4 1°; C2-O3-C4-C5 -83°; O3 on C4 equatorial | 4.53 |
| 5 | O1-C2-O3-C4 1°; C2-O3-C4-C5 -83°; O3 on C4 axial | 5.40 |